Computed positions (Å), relaxed molecules. Atoms in the order of the SMILES, hydrogens last

16
C5H8O3
C -0.694 1.100 -2.028
O -0.838 0.212 -0.926
C 0.121 -0.759 -0.932
O 1.395 -0.421 -0.418
C 0.564 -1.325 0.338
C -0.005 -0.842 1.644
C 0.206 0.590 2.034
O -0.592 -1.645 2.333
H 0.256 1.632 -1.970
H -1.516 1.805 -1.973
H -0.746 0.553 -2.972
H 0.155 -1.356 -1.839
H 0.896 -2.355 0.364
H 1.273 0.808 2.053
H -0.238 0.761 3.009
H -0.239 1.241 1.285

Bonds of each atom but hydrogen, with their lengths:
C1: O2 1.423, H9 1.090, H10 1.084, H11 1.092
O2: C1 1.423, C3 1.365
C3: O2 1.365, O4 1.415, C5 1.459, H12 1.086
O4: C3 1.415, C5 1.442
C5: C3 1.459, O4 1.442, C6 1.504, H13 1.082
C6: C5 1.504, C7 1.499, O8 1.210
C7: C6 1.499, H14 1.089, H15 1.085, H16 1.088
O8: C6 1.210

Double bond: C6=O8

SMILES: CO[C@H]1O[C@H]1C(C)=O

---

23
C8H12O2S
C -0.779 -2.584 -1.190
S -1.812 -1.180 -0.745
O -1.869 -0.319 -1.952
C -0.675 -0.450 0.398
C -0.934 -0.357 1.707
C 0.182 0.340 2.436
C 1.315 0.354 1.391
C 0.613 0.249 0.021
C 0.331 1.609 -0.563
C 0.337 1.844 -1.996
O 1.449 2.253 -1.180
H 0.160 -2.218 -1.600
H -0.612 -3.201 -0.310
H -1.323 -3.140 -1.949
H -1.840 -0.711 2.179
H 0.467 -0.170 3.355
H -0.130 1.349 2.716
H 1.946 -0.522 1.536
H 1.948 1.237 1.450
H 1.212 -0.307 -0.702
H -0.266 2.266 0.065
H 0.531 1.009 -2.656
H -0.251 2.651 -2.409

Bonds of each atom but hydrogen, with their lengths:
C1: S2 1.799, H12 1.088, H13 1.088, H14 1.087
S2: C1 1.799, O3 1.484, C4 1.770
O3: S2 1.484
C4: S2 1.770, C5 1.338, C8 1.513
C5: C4 1.338, C6 1.504, H15 1.081
C6: C5 1.504, C7 1.541, H16 1.089, H17 1.093
C7: C6 1.541, C8 1.543, H18 1.089, H19 1.088
C8: C4 1.513, C7 1.543, C9 1.507, H20 1.091
C9: C8 1.507, C10 1.452, O11 1.430, H21 1.087
C10: C9 1.452, O11 1.439, H22 1.082, H23 1.081
O11: C9 1.430, C10 1.439

Double bonds: S2=O3, C4=C5

SMILES: C[S@](=O)C1=CCC[C@@H]1[C@@H]1CO1